**Calculated vibrations of CNc1ccc(CCO)c2ccccc12, C13H15NO (isolated molecules, harmonic)**

Frequencies (harmonic, cm-1): 52, 70, 94, 121, 137, 174, 213, 228, 258, 288, 332, 364, 382, 428, 434, 471, 475, 508, 513, 546, 610, 641, 654, 708, 758, 772, 794, 807, 832, 866, 878, 922, 938, 969, 996, 1010, 1043, 1059, 1087, 1093, 1110, 1154, 1172, 1181, 1196, 1199, 1207, 1232, 1252, 1288, 1312, 1362, 1376, 1389, 1403, 1423, 1430, 1464, 1468, 1484, 1493, 1498, 1513, 1522, 1538, 1570, 1638, 1641, 1667, 2998, 3011, 3046, 3086, 3096, 3103, 3138, 3164, 3183, 3193, 3206, 3213, 3222, 3615, 3816
Zero-point energy: 159.8 kcal/mol
Entropy at 298.15 K (vibrations below 60 cm^-1 counted as 60): 477.9 J/(mol K)
Rotational constants (GHz): 0.872, 0.486, 0.336